**Conformers of O=c1ccn(CO)cc1, calculated (isolated molecules, atoms numbered as in the SMILES, hydrogens last, from a machine-learned potential, ±0.1 kcal/mol)**

{"conformer": "1", "shape": "C4-N5-C6-O7 -86°; N5-C6-O7-H14 180°", "relative_energy_kcal_per_mol": 0.00}
{"conformer": "2", "shape": "C4-N5-C6-O7 -86°; N5-C6-O7-H14 0°", "relative_energy_kcal_per_mol": 0.19}